Bonds broken and formed, computed (gas phase, 298.15 K, bond dissociation enthalpies in kJ/mol, ±1.9 kJ/mol)

SC=CC1CO1 + F -> FC=CS + C1CO1: ΔH 67 kJ/mol
  broken: C-C in SC=CC1CO1 450, F-H in F 570
  formed: C-F in FC=CS 518, C-H in C1CO1 435

C=CCC(C)(O)OC + N -> C=CN + COC(C)(C)O: ΔH 21 kJ/mol
  broken: C-C in C=CCC(C)(O)OC 432, N-H in N 449
  formed: C-N in C=CN 427, C-H in COC(C)(C)O 433

N=CCC(N)=O + ClCl -> Cl + N=C(Cl)CC(N)=O: ΔH -132 kJ/mol
  broken: H-C in N=CCC(N)=O 401, Cl-Cl in ClCl 242
  formed: H-Cl in Cl 431, C-Cl in N=C(Cl)CC(N)=O 344